Bond lengths and angles, calculated (isolated molecules, atoms numbered as in the SMILES, hydrogens last)

CC1(C)O[C@H](CC(N)=O)C[C@H](N)S1:

bond: length (Å)
C1-C2: 1.523
C2-C3: 1.516
C2-O4: 1.420
O4-C5: 1.428
C5-C6: 1.523
C6-C7: 1.519
C7-N8: 1.359
C7=O9: 1.217
C5-C10: 1.522
C10-C11: 1.515
C11-N12: 1.442
C11-S13: 1.836
S13-C2: 1.833

angle: value (degrees)
C1-C2-C3: 110.6
C1-C2-O4: 111.5
C1-C2-S13: 111.3
C3-C2-O4: 105.3
C3-C2-S13: 106.9
O4-C2-S13: 110.9
C2-O4-C5: 116.8
O4-C5-C6: 106.8
O4-C5-C10: 112.4
C6-C5-C10: 112.1
C5-C6-C7: 114.9
C6-C7-N8: 115.2
C6-C7-O9: 121.9
N8-C7-O9: 122.9

CC1(C)O[C@H](CC(N)=O)C[C@@H](N)S1:

bond: length (Å)
C1-C2: 1.522
C2-C3: 1.516
C2-O4: 1.418
O4-C5: 1.431
C5-C6: 1.523
C6-C7: 1.518
C7-N8: 1.359
C7=O9: 1.217
C5-C10: 1.520
C10-C11: 1.522
C11-N12: 1.461
C11-S13: 1.811
S13-C2: 1.838

angle: value (degrees)
C1-C2-C3: 110.7
C1-C2-O4: 111.7
C1-C2-S13: 111.9
C3-C2-O4: 105.3
C3-C2-S13: 105.8
O4-C2-S13: 111.0
C2-O4-C5: 116.5
O4-C5-C6: 106.9
O4-C5-C10: 111.2
C6-C5-C10: 112.2
C5-C6-C7: 114.8
C6-C7-N8: 115.1
C6-C7-O9: 122.0
N8-C7-O9: 122.9